# Calculated isomers (gas phase, 298.15 K)

## C6H10ClFN4 (±0.5 kcal/mol)

| isomer | enthalpy above the lowest of these (kcal/mol) |
| --- | --- |
| CC(C)[C@H](F)Nc1nnc(Cl)[nH]1 | 0.0 |
| CCn1nnc([C@](C)(Cl)CF)n1 | 15.9 |

## C12H14F3NO (±0.7 kcal/mol)

| isomer | enthalpy above the lowest of these (kcal/mol) |
| --- | --- |
| C/N=C(\CCOC)c1ccc(C(F)(F)F)cc1 | 0.0 |
| C/N=C(\COC)Cc1ccc(C(F)(F)F)cc1 | 1.2 |

## C10H9NOS (±0.2 kcal/mol)

| isomer | enthalpy above the lowest of these (kcal/mol) |
| --- | --- |
| C#CC[C@H]1C(=O)N[C@@H]1c1cccs1 | 0.0 |
| C#CC[C@H]1C(=O)N[C@H]1c1cccs1 | 0.9 |

## C6H9BO4 (±0.2 kcal/mol)

| isomer | enthalpy above the lowest of these (kcal/mol) |
| --- | --- |
| COC(=O)/C=C/C=C/B(O)O | 0.0 |
| COC(=O)/C=C\C=C\B(O)O | 1.3 |
| COC(=O)/C=C/C=C\B(O)O | 1.8 |
| COC(=O)/C=C\C=C/B(O)O | 3.3 |

## C6H9NO4 (±0.2 kcal/mol)

| isomer | enthalpy above the lowest of these (kcal/mol) |
| --- | --- |
| NC(=O)[C@H]1C[C@H](CO)C(=O)O1 | 0.0 |
| NC(=O)[C@H]1C[C@@H](CO)C(=O)O1 | 0.1 |

## C10H19N3O2 (±0.2 kcal/mol)

| isomer | enthalpy above the lowest of these (kcal/mol) |
| --- | --- |
| CC(=O)[C@H]1[C@H](C(N)=O)[C@@H](C)CC[C@@H]1NN | 0.0 |
| CC(=O)[C@H]1[C@H](C(N)=O)[C@@H](C)CC[C@H]1NN | 0.7 |
| CC(=O)[C@H]1[C@H](C(N)=O)[C@H](C)CC[C@H]1NN | 2.0 |
| CC(=O)[C@H]1[C@@H](C(N)=O)[C@H](C)CC[C@H]1NN | 4.1 |